Tautomeric equilibria, calculated (gas phase, 298.15 K, from a machine-learned potential, ±0.8 kcal/mol)

{"tautomer_a": "C=CC(OC(=O)CCc1ccccc1)C(C)(C)C", "tautomer_b": "C=CC(OC(O)=CCc1ccccc1)C(C)(C)C", "delta_h_a_to_b_kcal_per_mol": 27.2, "delta_g_a_to_b_kcal_per_mol": 26.9, "b_at_equilibrium": "<1"}